Heats of reaction, calculated (isolated molecules, 298.15 K, from a machine-learned potential, ±0.4 kcal/mol)

reaction	heat of reaction (kcal/mol)	ΔG (kcal/mol)	log10 K
CPC(Cl)CCO + Cl -> CPCCCO + ClCl	30.1	30.0	-22.0
FCPCCl + Cl -> CPCF + ClCl	25.3	24.9	-18.2
CPC(N)Cl + Cl -> CPCN + ClCl	34.5	33.9	-24.8
CPC=O + [H][H] -> CPCO	-17.6	-8.8	6.4
CPC(Cl)c1ccccc1 + Cl -> CPCc1ccccc1 + ClCl	27.4	26.9	-19.7
ClCPCl + Cl -> CPCl + ClCl	24.8	24.5	-18.0